Isomers of C7H13NO2 (calculated, gas phase, 298.15 K, from a machine-learned potential, ±1.9 kJ/mol)

isomer	relative enthalpy (kJ/mol)
CN(C)[C@@H]1C[C@H](C=O)CO1	0
C=C[C@@H](COC)OC(C)=N	39
CO[C@@H](C=O)/C=C/N(C)C	80